Computed reaction thermochemistry (isolated molecules, 298.15 K, from a machine-learned potential, ±4 kJ/mol):

reaction	type	reaction enthalpy (kJ/mol)
O=C(NC1NCCCN1C(O)C1CC1)c1ccccc1 + chlorine, ClCl → O=C(NC1NCCC(Cl)N1C(O)C1CC1)c1ccccc1 + hydrogen chloride, Cl	chlorination of a saturated carbon	-143
O=C(NC1NCCCN1C(O)C1CC1)c1ccccc1 + hydrogen, [H][H] → CC(C)C(O)N1CCCNC1NC(=O)c1ccccc1	opening of the three-membered ring with hydrogen	-140
O=C(NC1NCCCN1C(O)C1CC1)c1ccccc1 + chlorine, ClCl → O=C(NC1NCCCN1C(O)C1CC1)c1ccc(Cl)cc1 + hydrogen chloride, Cl	chlorination of the aromatic ring	-116
O=C(NC1NCCCN1C(O)C1CC1)c1ccccc1 + methane, C → methylcyclopropane, CC1CC1 + O=C(NC1NCCCN1CO)c1ccccc1	exchange of groups with methane	23
O=C(NC1NCCCN1C(O)C1CC1)c1ccccc1 + water, O → NC1NCCCN1C(O)C1CC1 + benzoic acid, O=C(O)c1ccccc1	hydrolysis of the C(=O)-N bond	25
O=C(NC1NCCCN1C(O)C1CC1)c1ccccc1 + hydrogen, [H][H] → CCCC(O)N1CCCNC1NC(=O)c1ccccc1	opening of the three-membered ring with hydrogen	-129
O=C(NC1NCCCN1C(O)C1CC1)c1ccccc1 + nitric acid, O[N+](=O)[O-] → O=C(NC1NCCCN1C(O)C1CC1)c1ccc([N+](=O)[O-])cc1 + water, O	nitration of the aromatic ring with nitric acid	-115
O=C(NC1NCCCN1C(O)C1CC1)c1ccccc1 + chlorine, ClCl → O=C(NC1NCCCN1C(O)C1CC1)c1cccc(Cl)c1 + hydrogen chloride, Cl	chlorination of the aromatic ring	-113
O=C(NC1NCCc2cnccc21)C1CCCCC1 + chlorine, ClCl → O=C(NC1NCCc2cnccc21)C1CCCCC1Cl + hydrogen chloride, Cl	chlorination of a saturated carbon	-135
O=C(NC1NCCc2cnccc21)C1CCCCC1 + chlorine, ClCl → O=C(NC1NCCc2cncc(Cl)c21)C1CCCCC1 + hydrogen chloride, Cl	chlorination of the aromatic ring	-124
O=C(NC1NCCc2cnccc21)C1CCCCC1 + water, O → NC1NCCc2cnccc21 + carboxycyclohexane, O=C(O)C1CCCCC1	hydrolysis of the C(=O)-N bond	27
O=C(NC1NCCc2cnccc21)C1CCCCC1 + chlorine, ClCl → O=C(NC1NCCc2c1ccnc2Cl)C1CCCCC1 + hydrogen chloride, Cl	chlorination of the aromatic ring	-132
O=C(NC1NCCc2cnccc21)C1CCCCC1 + nitric acid, O[N+](=O)[O-] → O=C(NC1NCCc2cnc([N+](=O)[O-])cc21)C1CCCCC1 + water, O	nitration of the aromatic ring with nitric acid	-122
O=C(NC1NCCc2cnccc21)C1CCCCC1 + methane, C → methylcyclohexane, CC1CCCCC1 + O=CNC1NCCc2cnccc21	exchange of groups with methane	40
O=C(NC1NCCc2cnccc21)C1CCCCC1 + nitric acid, O[N+](=O)[O-] → O=C(NC1NCCc2c1ccnc2[N+](=O)[O-])C1CCCCC1 + water, O	nitration of the aromatic ring with nitric acid	-116
O=C(NC1NCCc2cnccc21)C1CCCCC1 + chlorine, ClCl → O=C(NC1NCCc2cnccc21)C1(Cl)CCCCC1 + hydrogen chloride, Cl	chlorination of a saturated carbon	-117